**Conformers of CCCSSCc1ccc(OC)cc1, calculated (gas phase, atoms numbered as in the SMILES, hydrogens last, ±0.4 kJ/mol)**

{"conformer": "1", "shape": "C1-C2-C3-S4 179°; C2-C3-S4-S5 -61°; C3-S4-S5-C6 -88°; S4-S5-C6-C7 61°; S5-C6-C7-C8 -105°", "relative_energy_kj_per_mol": 0.0}
{"conformer": "2", "shape": "C1-C2-C3-S4 -178°; C2-C3-S4-S5 56°; C3-S4-S5-C6 85°; S4-S5-C6-C7 -60°; S5-C6-C7-C8 -69°", "relative_energy_kj_per_mol": 0.8}
{"conformer": "3", "shape": "C1-C2-C3-S4 62°; C2-C3-S4-S5 56°; C3-S4-S5-C6 88°; S4-S5-C6-C7 -59°; S5-C6-C7-C8 -72°", "relative_energy_kj_per_mol": 1.2}
{"conformer": "4", "shape": "C1-C2-C3-S4 -69°; C2-C3-S4-S5 -178°; C3-S4-S5-C6 -91°; S4-S5-C6-C7 59°; S5-C6-C7-C8 -100°", "relative_energy_kj_per_mol": 4.1}
{"conformer": "5", "shape": "C1-C2-C3-S4 66°; C2-C3-S4-S5 -91°; C3-S4-S5-C6 -89°; S4-S5-C6-C7 62°; S5-C6-C7-C8 74°", "relative_energy_kj_per_mol": 5.6}